Computed molecules in contact (isolated molecules, best geometry found, against the relaxed molecules far apart, ±0.1 kcal/mol):

pair: energy gained on contact (kcal/mol), closest contact
CCO with c1ccccc1: 4.1, H···C 2.44 Å
N#CC[C@@H](N)O with Oc1ccccc1: 9.3, O···H 1.89 Å
F[C@@H]1C=N1 with CNC: 5.6, H···N 2.18 Å
N#C[C@@H]1CO1 with CN(C)C: 5.8, H···N 2.33 Å

21
CCO and c1ccccc1, energy gained on contact 4.1 kcal/mol
C 2.40 0.47 -0.52
C 1.71 -0.30 -1.63
O 1.18 -1.54 -1.17
H 2.84 1.39 -0.90
H 3.19 -0.14 -0.07
H 1.69 0.73 0.26
H 2.42 -0.56 -2.41
H 0.93 0.31 -2.08
H 0.46 -1.34 -0.56
C -1.18 -0.85 1.77
C -0.88 0.49 1.98
C -1.10 1.42 0.97
C -1.62 1.01 -0.25
C -1.93 -0.33 -0.46
C -1.71 -1.26 0.55
H -1.01 -1.57 2.55
H -0.47 0.81 2.93
H -0.86 2.47 1.13
H -1.79 1.74 -1.04
H -2.33 -0.65 -1.42
H -1.95 -2.30 0.38

25
N#CC[C@@H](N)O and Oc1ccccc1, energy gained on contact 9.3 kcal/mol
N 1.83 1.93 2.27
C 1.40 0.86 2.14
C 0.95 -0.50 1.90
C 2.04 -1.31 1.19
N 1.53 -2.60 0.87
O 2.47 -0.62 0.00
H 0.69 -0.98 2.84
H 0.05 -0.47 1.27
H 2.90 -1.42 1.86
H 2.25 -3.18 0.47
H 0.77 -2.52 0.20
H 2.92 0.19 0.26
O 0.14 -1.01 -1.48
C -0.78 -0.01 -1.33
C -0.41 1.28 -0.95
C -1.39 2.25 -0.79
C -2.73 1.95 -1.01
C -3.08 0.66 -1.40
C -2.11 -0.33 -1.55
H 1.01 -0.70 -1.20
H 0.63 1.52 -0.78
H -1.10 3.25 -0.49
H -3.49 2.71 -0.89
H -4.12 0.41 -1.57
H -2.37 -1.33 -1.84

16
F[C@@H]1C=N1 and CNC, energy gained on contact 5.6 kcal/mol
F 0.21 3.24 2.40
C 0.37 1.89 2.54
C 0.37 1.06 1.38
N -0.73 1.05 2.01
H 0.81 1.66 3.49
H 0.79 0.64 0.47
C -0.69 -0.02 -1.80
N 0.49 -0.67 -1.25
C 0.14 -1.88 -0.52
H -0.40 0.84 -2.40
H -1.31 0.35 -0.98
H -1.31 -0.68 -2.41
H 1.12 -0.90 -2.00
H 1.04 -2.38 -0.18
H -0.45 -2.58 -1.12
H -0.45 -1.61 0.36